**Electron affinities of radicals, computed (isolated molecules, 298.15 K, from a machine-learned potential, ±0.02 eV)**

radical	anion	electron affinity (eV)
O=C[C]1CC(F)CO1	O=C[C-]1CC(F)CO1	1.371
COC(=O)[N]C[N+](=O)[O-]	COC(=O)[N-]C[N+](=O)[O-]	3.518